# Bond strengths (computed, isolated molecules, 298.15 K, ±0.5 kcal/mol)

## Nc1coc(-c2ccccc2)n1

| bond | radicals formed | bond dissociation enthalpy (kcal/mol) |
| --- | --- | --- |
| C-C | Nc1co[c]n1 + [c]1ccccc1 (phenyl radical) | 128.0 |
| C-H | Nc1[c]oc(-c2ccccc2)n1 + [H] (hydrogen atom) | 114.9 |
| C-H | Nc1coc(-c2[c]cccc2)n1 + [H] (hydrogen atom) | 113.8 |
| C-H | Nc1coc(-c2cc[c]cc2)n1 + [H] (hydrogen atom) | 112.9 |
| C-H | Nc1coc(-c2c[c]ccc2)n1 + [H] (hydrogen atom) | 112.8 |
| C-N | [NH2] (amino radical) + [c]1coc(-c2ccccc2)n1 | 110.1 |
| N-H | [NH]c1coc(-c2ccccc2)n1 + [H] (hydrogen atom) | 87.1 |

## Nc1coc(Br)n1

| bond | radicals formed | bond dissociation enthalpy (kcal/mol) |
| --- | --- | --- |
| C-H | Nc1[c]oc(Br)n1 + [H] (hydrogen atom) | 116.0 |
| C-N | [NH2] (amino radical) + Brc1n[c]co1 | 110.7 |
| N-H | [NH]c1coc(Br)n1 + [H] (hydrogen atom) | 87.7 |
| C-Br | Nc1co[c]n1 + [Br] (bromine atom) | 84.2 |

## Nc1coc(C(F)(F)F)n1

| bond | radicals formed | bond dissociation enthalpy (kcal/mol) |
| --- | --- | --- |
| C-H | Nc1[c]oc(C(F)(F)F)n1 + [H] (hydrogen atom) | 118.8 |
| C-F | Nc1coc([C](F)F)n1 + [F] (fluorine atom) | 116.8 |
| C-C | Nc1co[c]n1 + F[C](F)F | 111.3 |
| C-N | [NH2] (amino radical) + FC(F)(F)c1n[c]co1 | 111.3 |
| N-H | [NH]c1coc(C(F)(F)F)n1 + [H] (hydrogen atom) | 89.4 |